# Calculated effects of one substituent (isolated molecules, 298.15 K, from a machine-learned potential, ±0.5 kcal/mol)

## Bond dissociation enthalpy

| substituent | molecule | product | bond dissociation enthalpy (kcal/mol) |
| --- | --- | --- | --- |
| dimethylphosphino | CP(C)CC(N)(O)[N+](=O)[O-] | CP(C)CC([NH])(O)[N+](=O)[O-] + [H] | 105.8 |
| H | CC(N)(O)[N+](=O)[O-] | CC([NH])(O)[N+](=O)[O-] + [H] | 106.7 |
| cyanomethyl | N#CCCC(N)(O)[N+](=O)[O-] | N#CCCC([NH])(O)[N+](=O)[O-] + [H] | 106.7 |
| methoxy | COCC(N)(O)[N+](=O)[O-] | COCC([NH])(O)[N+](=O)[O-] + [H] | 106.8 |
| 2-oxopropyl | CC(=O)CCC(N)(O)[N+](=O)[O-] | CC(=O)CCC([NH])(O)[N+](=O)[O-] + [H] | 106.8 |

## Deprotonation enthalpy

| substituent | molecule | product | deprotonation enthalpy (kcal/mol) |
| --- | --- | --- | --- |
| nitro | O=C(NCF)OC[N+](=O)[O-] | O=C(NCF)O[CH-][N+](=O)[O-] | 342.8 |
| methylsulfonyl | CS(=O)(=O)COC(=O)NCF | CS(=O)(=O)[CH-]OC(=O)NCF | 361.9 |
| carboxy | O=C(O)COC(=O)NCF | O=C(O)[CH-]OC(=O)NCF | 362.2 |
| cyano | N#CCOC(=O)NCF | N#C[CH-]OC(=O)NCF | 363.0 |
| methoxycarbonyl | COC(=O)COC(=O)NCF | COC(=O)[CH-]OC(=O)NCF | 364.7 |

## Proton affinity

| substituent | molecule | product | proton affinity (kcal/mol) |
| --- | --- | --- | --- |
| cyano | CSC(=O)C(=O)C#N | CSC(=O)C(=[OH+])C#N | 171.6 |
| H | CSC(=O)C=O | CSC(=O)C=[OH+] | 184.6 |
| acetyl | CSC(=O)C(=O)C(C)=O | CSC(=O)C(=[OH+])C(C)=O | 185.2 |
| methylthio | CSC(=O)C(=O)SC | CSC(=O)C(=[OH+])SC | 192.8 |
| ethyl | CCC(=O)C(=O)SC | CCC(=[OH+])C(=O)SC | 193.3 |